**Enthalpies of isomers of C5H14BNO2Si, calculated (gas phase, 298.15 K, ±0.2 kcal/mol)**

isomer,enthalpy above the lowest of these (kcal/mol)
C[Si](C)(C)[C@@H]1N[C@@H]1B(O)O,2.2
C[Si](C)(C)[C@@H]1N[C@H]1B(O)O,0.0